Calculated enthalpies of homolysis of COc1c[nH]c(SC)n1 (isolated molecules, 298.15 K, from a machine-learned potential, ±2 kJ/mol)

bond: radicals formed, enthalpy of homolysis (kJ/mol)
C-O: [CH3] (methyl radical) + CSc1nc([O])c[nH]1, 233
C-O: C[O] (methoxy radical) + CSc1n[c]c[nH]1, 444
C-S: COc1c[nH][c]n1 + C[S], 383
C-S: COc1c[nH]c([S])n1 + [CH3] (methyl radical), 245
C-H: [CH2]Oc1c[nH]c(SC)n1 + [H] (hydrogen atom), 408
C-H: COc1[c][nH]c(SC)n1 + [H] (hydrogen atom), 474
N-H: COC1=C[N]C(SC)=N1 + [H] (hydrogen atom), 323
C-H: [CH2]Sc1nc(OC)c[nH]1 + [H] (hydrogen atom), 398